Isomers of C5H11BO4 (computed, isolated molecules, 298.15 K, from a machine-learned potential, ±1.9 kJ/mol)

isomer                      ΔH relative to the lowest isomer listed (kJ/mol)
CC[C@@H](CB(O)O)C(=O)O      0
CC(=O)OCCCB(O)O             37
CC(=O)C[C@@H](CO)B(O)O      79
O=CC[C@@H](CCO)B(O)O        112
O=CC[C@@H](CO)CB(O)O        117
O=C[C@@H](CCCO)B(O)O        118
OC[C@@H](C[C@@H]1CO1)B(O)O  196
C=CCOCOCB(O)O               220